Computed isomers (isolated molecules, 298.15 K)

C5H9F2NO (±0.008 eV):

isomer: enthalpy above the lowest of these (eV)
CO/C(C)=N/CC(F)F: 0.000
CO/C(C)=N\CC(F)F: 0.172

C10H18O2S (±0.02 eV):

OCC[C@H]1CS[C@H]2CCC[C@@]12CO: 0.000
C=CCC[C@H]1C[C@@](O)(OCC)CS1: 0.606

C9H8ClF3O2 (±0.03 eV):

O[C@H](Cc1ccc(Cl)cc1)OC(F)(F)F: 0.000
FC(F)(F)O[C@H](Cl)COc1ccccc1: 0.725

C5H6BrClS (±0.008 eV):

C=C[C@H](Cl)S/C=C\Br: 0.000
C=C[C@H](Cl)S/C=C/Br: 0.056